Conformers, calculated (isolated molecules, atoms numbered as in the SMILES, hydrogens last, machine-learned potential, ±0.004 eV):

O=[N+]([O-])[C@@H]1C[C@@H]2CCCC[C@@H]2CCN1

| conformer | shape | energy above the lowest (eV) |
| --- | --- | --- |
| 1 | O1-N2-C4-C5 77°; C5 on C6 equatorial; C12 on C11 axial | 0.000 |
| 2 | O1-N2-C4-C5 86°; C5 on C6 axial; C12 on C11 equatorial | 0.005 |
| 3 | O1-N2-C4-C5 2°; C5 on C6 axial; C12 on C11 equatorial | 0.019 |
| 4 | O1-N2-C4-C5 -48°; C5 on C6 equatorial; C12 on C11 axial | 0.046 |
| 5 | O1-N2-C4-C5 80° | 0.154 |

O=[N+]([O-])[C@@H]1C[C@@H]2CCCC[C@H]2CCN1

| conformer | shape | energy above the lowest (eV) |
| --- | --- | --- |
| 1 | O1-N2-C4-C5 -65°; C5 on C6 equatorial; C12 on C11 equatorial | 0.000 |
| 2 | O1-N2-C4-C5 -104°; C5 on C6 equatorial; C12 on C11 equatorial | 0.167 |
| 3 | O1-N2-C4-C5 -57° | 0.259 |
| 4 | O1-N2-C4-C5 -92° | 0.357 |

O=[N+]([O-])[C@@H]1C[C@H]2CCCC[C@@H]2CCN1

| conformer | shape | energy above the lowest (eV) |
| --- | --- | --- |
| 1 | O1-N2-C4-C5 180°; C5 on C6 equatorial; C12 on C11 equatorial | 0.000 |
| 2 | O1-N2-C4-C5 78°; C5 on C6 equatorial; C12 on C11 equatorial | 0.077 |
| 3 | O1-N2-C4-C5 79°; C5 on C6 equatorial; C12 on C11 equatorial | 0.095 |
| 4 | O1-N2-C4-C5 130°; C5 on C6 equatorial; C12 on C11 equatorial | 0.123 |

C#Cc1cc(C)cc(C(=O)O)c1

| conformer | shape | energy above the lowest (eV) |
| --- | --- | --- |
| 1 | C7-C8-C9-O10 0°; C8-C9-O11-H19 -180° | 0.000 |
| 2 | C7-C8-C9-O10 180°; C8-C9-O11-H19 -180° | 0.007 |
| 3 | C7-C8-C9-O10 20°; C8-C9-O11-H19 7° | 0.255 |
| 4 | C7-C8-C9-O10 -157°; C8-C9-O11-H19 7° | 0.273 |

O=C(O/C=C\C1CCNCC1)c1cccc2nnccc12

| conformer | shape | energy above the lowest (eV) |
| --- | --- | --- |
| 1 | O1-C2-O3-C4 -2°; C2-O3-C4-C5 176°; C4-C5-C6-C7 126°; O1-C2-C12-C13 171°; C5 on C6 equatorial | 0.000 |
| 2 | O1-C2-O3-C4 0°; C2-O3-C4-C5 -179°; C4-C5-C6-C7 8°; O1-C2-C12-C13 173°; C5 on C6 equatorial | 0.001 |
| 3 | O1-C2-O3-C4 0°; C2-O3-C4-C5 75°; C4-C5-C6-C7 -113°; O1-C2-C12-C13 179°; C5 on C6 equatorial | 0.047 |
| 4 | O1-C2-O3-C4 3°; C2-O3-C4-C5 -158°; C4-C5-C6-C7 59°; O1-C2-C12-C13 30°; C5 on C6 equatorial | 0.052 |
| 5 | O1-C2-O3-C4 -3°; C2-O3-C4-C5 173°; C4-C5-C6-C7 139°; O1-C2-C12-C13 164°; C5 on C6 axial | 0.068 |

COC(=O)c1nncc(O)c1OC

| conformer | shape | energy above the lowest (eV) |
| --- | --- | --- |
| 1 | C1-O2-C3-O4 -4°; O2-C3-C5-N6 -46°; C8-C9-O10-H18 179°; C9-C11-O12-C13 150° | 0.000 |
| 2 | C1-O2-C3-O4 3°; O2-C3-C5-N6 45°; C8-C9-O10-H18 -173°; C9-C11-O12-C13 96° | 0.011 |
| 3 | C1-O2-C3-O4 0°; O2-C3-C5-N6 124°; C8-C9-O10-H18 171°; C9-C11-O12-C13 -89° | 0.103 |
| 4 | C1-O2-C3-O4 -2°; O2-C3-C5-N6 -54°; C8-C9-O10-H18 2°; C9-C11-O12-C13 -78° | 0.140 |